## Torsional energies (computed, gas phase, the rest relaxed at each angle, atoms numbered as in the SMILES, hydrogens last, from a machine-learned potential, ±0.4 kJ/mol)

### O=C(O)[C@@H]1C=CC=CC1=O

| O1-C2-C4-C5 angle (degrees) | energy (kJ/mol) |
| --- | --- |
| 0 | 5.5 |
| 60 | 2.3 |
| 120 | 2.0 |
| 180 | 10.2 |
| 240 | 1.2 |
| 300 | 2.7 |

### CS(=O)(=O)c1cc(=O)cco1

| C1-S2-C5-C6 angle (degrees) | energy (kJ/mol) |
| --- | --- |
| 0 | 12.2 |
| 60 | 12.1 |
| 120 | 0.0 |
| 180 | 13.5 |
| 240 | 0.0 |
| 300 | 12.1 |